## Conformers (computed, gas phase, atoms numbered as in the SMILES, hydrogens last, ±0.4 kJ/mol)

### CN[C@H]1C[C@]2(C)COC[C@@H]2CN1

conformer: shape | relative energy (kJ/mol)
1: C1-N2-C3-C4 175°; N2 on C3 equatorial; C6 on C5 equatorial; C7 on C5 axial; C9 on C10 equatorial | 0.0
2: C1-N2-C3-C4 67°; N2 on C3 equatorial; C6 on C5 equatorial; C7 on C5 axial; C9 on C10 equatorial | 1.0
3: C1-N2-C3-C4 177°; N2 on C3 equatorial; C6 on C5 equatorial; C7 on C5 axial; C9 on C10 equatorial | 4.3
4: C1-N2-C3-C4 -49°; N2 on C3 equatorial; C6 on C5 equatorial; C7 on C5 axial; C9 on C10 equatorial | 6.6
5: C1-N2-C3-C4 163°; N2 on C3 equatorial; C6 on C5 equatorial; C7 on C5 axial; C9 on C10 equatorial | 10.3

### CN[C@H]1C[C@@]2(C)COC[C@@H]2CN1

1: C1-N2-C3-C4 173°; N2 on C3 equatorial; C6 on C5 axial; C7 on C5 equatorial; C9 on C10 equatorial | 0.0
2: C1-N2-C3-C4 65°; N2 on C3 equatorial; C6 on C5 axial; C7 on C5 equatorial; C9 on C10 equatorial | 0.7
3: C1-N2-C3-C4 175°; N2 on C3 equatorial; C6 on C5 axial; C7 on C5 equatorial; C9 on C10 equatorial | 4.0
4: C1-N2-C3-C4 -65°; N2 on C3 equatorial; C6 on C5 axial; C7 on C5 equatorial; C9 on C10 equatorial | 7.0
5: C1-N2-C3-C4 167°; N2 on C3 equatorial; C6 on C5 axial; C7 on C5 equatorial; C9 on C10 equatorial | 11.9

### CN[C@H]1C[C@]2(Cc3nnns3)N[C@@H](NC(=O)[C@@H]3NCC[C@@H]3C)C[C@H]12

1: C1-N2-C3-C4 -180°; C4-C5-C6-C7 -74°; C5-C6-C7-N8 100°; N12-C13-N14-C15 -70°; C13-N14-C15-O16 -9° | 0.0
2: C1-N2-C3-C4 -177°; C4-C5-C6-C7 67°; C5-C6-C7-N8 94°; N12-C13-N14-C15 -68°; C13-N14-C15-O16 7°; hydrogen bond N14-H···N18 2.12 Å | 8.9
3: C1-N2-C3-C4 82°; C4-C5-C6-C7 161°; C5-C6-C7-N8 -74°; N12-C13-N14-C15 -65°; C13-N14-C15-O16 -1°; hydrogen bond N18-H···O16 2.17 Å | 11.4
4: C1-N2-C3-C4 80°; C4-C5-C6-C7 164°; C5-C6-C7-N8 87°; N12-C13-N14-C15 -101°; C13-N14-C15-O16 5° | 13.8
5: C1-N2-C3-C4 75°; C4-C5-C6-C7 48°; C5-C6-C7-N8 -84°; N12-C13-N14-C15 -151°; C13-N14-C15-O16 4°; hydrogen bond N18-H···O16 2.18 Å | 15.5

### CN[C@H]1C[C@]2(F)CC[C@]2(CC(N)=O)[C@]1([N+](=O)[O-])S(C)(=O)=O

1: C1-N2-C3-C4 78°; C8-C9-C10-C11 39°; C9-C10-C11-N12 105°; C10-C11-N12-H35 -21°; C9-C14-N15-O16 78° | 0.0
2: C1-N2-C3-C4 65°; C8-C9-C10-C11 177°; C9-C10-C11-N12 -91°; C10-C11-N12-H35 25°; C9-C14-N15-O16 35°; hydrogen bond N2-H···O20 2.19 Å | 3.7
3: C1-N2-C3-C4 156°; C8-C9-C10-C11 26°; C9-C10-C11-N12 98°; C10-C11-N12-H35 -176°; C9-C14-N15-O16 90°; hydrogen bond N2-H···O16 2.25 Å | 6.5
4: C1-N2-C3-C4 64°; C8-C9-C10-C11 27°; C9-C10-C11-N12 95°; C10-C11-N12-H35 -13°; C9-C14-N15-O16 67°; hydrogen bond N2-H···O21 2.28 Å | 9.8
5: C1-N2-C3-C4 82°; C8-C9-C10-C11 162°; C9-C10-C11-N12 173°; C10-C11-N12-H35 -19°; C9-C14-N15-O16 -70° | 11.5

### CN[C@H]1C[C@H]2[C@H](NCC[C@@H]2Br)[C@@H](S(=O)(=O)COC)CS1

1: C1-N2-C3-C4 163°; C6-C12-S13-O14 38°; C12-S13-C16-O17 -55°; S13-C16-O17-C18 -87°; C4 on C5 axial; C12 on C6 equatorial; Br11 on C10 axial | 0.0
2: C1-N2-C3-C4 164°; C6-C12-S13-O14 59°; C12-S13-C16-O17 -165°; S13-C16-O17-C18 -76°; C4 on C5 axial; C12 on C6 equatorial; Br11 on C10 axial | 14.5
3: C1-N2-C3-C4 77°; C6-C12-S13-O14 -47°; C12-S13-C16-O17 62°; S13-C16-O17-C18 84°; C4 on C5 axial; C12 on C6 equatorial; Br11 on C10 axial; hydrogen bond N7-H···O14 2.21 Å | 14.6
4: C1-N2-C3-C4 163°; C6-C12-S13-O14 -45°; C12-S13-C16-O17 53°; S13-C16-O17-C18 81°; C4 on C5 axial; C12 on C6 equatorial; Br11 on C10 axial | 15.0
5: C1-N2-C3-C4 154°; C6-C12-S13-O14 -179°; C12-S13-C16-O17 69°; S13-C16-O17-C18 80°; C4 on C5 axial; C12 on C6 equatorial; Br11 on C10 axial; hydrogen bond N7-H···O17 2.11 Å | 18.9

### CN[C@H]1C[C@H]2[C@@H](CCN[C@@H]2Cl)[C@H]2CCC[C@@H](CO)[C@@H]21

1: C1-N2-C3-C4 62°; C15-C16-C17-O18 -166°; C16-C17-O18-H45 -70°; hydrogen bond O18-H···N2 1.81 Å | 0.0
2: C1-N2-C3-C4 80°; C15-C16-C17-O18 69°; C16-C17-O18-H45 -64°; hydrogen bond N2-H···O18 2.17 Å | 12.0
3: C1-N2-C3-C4 -47°; C15-C16-C17-O18 74°; C16-C17-O18-H45 81°; hydrogen bond O18-H···N2 1.97 Å | 12.9
4: C1-N2-C3-C4 81°; C15-C16-C17-O18 -57°; C16-C17-O18-H45 -69° | 21.9
5: C1-N2-C3-C4 74°; C15-C16-C17-O18 -162°; C16-C17-O18-H45 170° | 25.3